Computed isomers of C7H6ClNO4S (isolated molecules, 298.15 K, from a machine-learned potential, ±0.03 eV):

isomer	enthalpy above the lowest of these (eV)
CS(=O)(=O)c1c(Cl)cccc1[N+](=O)[O-]	3.467
CS(=O)(=O)c1cc(Cl)cc([N+](=O)[O-])c1	2.990
CS(=O)(=O)c1cc(Cl)ncc1C(=O)O	0.000